# Imine formation with methylamine with CN by substituent, computed (isolated molecules, 298.15 K, ±0.5 kcal/mol)

| substituent | molecule | product | reaction enthalpy (kcal/mol) |
| --- | --- | --- | --- |
| H | CC(=O)CCC#N | CN=C(C)CCC#N + O | -1.2 |
| 4-fluorophenyl | N#CCCC(=O)Cc1ccc(F)cc1 | CN=C(CCC#N)Cc1ccc(F)cc1 + O | -1.3 |
| 4-(trifluoromethyl)phenyl | N#CCCC(=O)Cc1ccc(C(F)(F)F)cc1 | CN=C(CCC#N)Cc1ccc(C(F)(F)F)cc1 + O | -0.9 |
| propynyl | CC#CCC(=O)CCC#N | CC#CCC(CCC#N)=NC + O | -0.8 |
| methyl | CCC(=O)CCC#N | CCC(CCC#N)=NC + O | 0.0 |
| trimethylsilyl | C[Si](C)(C)CC(=O)CCC#N | CN=C(CCC#N)C[Si](C)(C)C + O | -0.3 |
| methylsulfinyl | CS(=O)CC(=O)CCC#N | CN=C(CCC#N)CS(C)=O + O | -0.9 |